One bond to hydrogen stretched or pressed: calculated positions (Å) and forces (eV/Å, ±0.009); atoms in the order of the SMILES, hydrogens last

molecule	bond	relaxed length (Å)	length (Å)	force on H, away from its neighbour (eV/Å)	energy above the relaxed shape (eV)
C=CCN[C@@H](C(=O)O)c1ccc(OC)cc1	C16–H31	1.083	0.954	6.582	0.375

## C=CCN[C@@H](C(=O)O)c1ccc(OC)cc1

31
positions, forces
C -1.238 -2.337 -2.235 0.034 -0.026 -0.039
C -2.247 -1.518 -1.947 -0.038 0.034 0.031
C -2.499 -0.948 -0.584 -0.017 -0.021 -0.012
N -2.560 0.507 -0.644 -0.003 0.006 -0.012
C -1.280 1.143 -0.906 0.023 -0.020 0.024
C -1.473 2.635 -0.762 0.026 0.002 -0.027
O -2.241 3.156 0.004 -0.012 0.004 0.028
O -0.642 3.331 -1.556 -0.015 0.026 0.003
C -0.139 0.720 0.008 0.080 -0.060 -0.033
C 0.976 0.076 -0.502 0.023 -0.005 -0.048
C 2.010 -0.359 0.331 -0.009 -0.006 -0.023
C 1.917 -0.141 1.701 0.029 -0.006 0.038
O 2.857 -0.520 2.605 -0.008 0.006 0.006
C 4.000 -1.182 2.101 -0.016 -0.013 -0.016
C 0.797 0.511 2.227 0.083 -0.045 -0.041
C -0.215 0.934 1.388 5.023 -2.969 -2.456
H -1.102 -2.735 -3.231 0.001 -0.001 0.017
H -0.524 -2.631 -1.476 -0.001 -0.002 0.007
H -2.945 -1.216 -2.721 0.004 -0.002 0.003
H -1.735 -1.322 0.110 -0.001 0.002 -0.003
H -3.471 -1.291 -0.224 0.014 0.011 -0.005
H -2.958 0.897 0.200 -0.009 0.003 0.016
H -0.982 0.934 -1.933 -0.002 0.003 -0.011
H -0.789 4.264 -1.353 0.007 -0.023 -0.004
H 1.049 -0.103 -1.567 -0.001 0.000 0.010
H 2.862 -0.860 -0.100 -0.005 0.007 0.008
H 4.546 -0.549 1.400 0.011 0.008 -0.002
H 3.728 -2.117 1.608 0.005 0.001 0.002
H 4.626 -1.395 2.961 0.005 -0.001 0.008
H 0.749 0.675 3.295 -0.009 0.000 -0.020
H -0.973 1.382 1.755 -5.223 3.087 2.552